**Conformers, computed (gas phase, atoms numbered as in the SMILES, hydrogens last, ±0.1 kcal/mol)**

CO[C@@H]1CC[C@H](C2CC2)CC1

conformer: shape, ΔE (kcal/mol)
- 1: C1-O2-C3-C4 -75°; C5-C6-C7-C8 83°; O2 on C3 axial; C7 on C6 equatorial, 0.00
- 2: C1-O2-C3-C4 -71°; C5-C6-C7-C8 83°; O2 on C3 equatorial; C7 on C6 axial, 1.05
- 3: C1-O2-C3-C4 -69°; C5-C6-C7-C8 -153°; O2 on C3 axial; C7 on C6 equatorial, 1.54
- 4: C1-O2-C3-C4 72°; C5-C6-C7-C8 82°; O2 on C3 equatorial; C7 on C6 axial, 3.14
- 5: C1-O2-C3-C4 -81°; C5-C6-C7-C8 152°, 5.68

CO[C@@H]1CC[C@@H](C2CC2)CC1

- 1: C1-O2-C3-C4 -75°; C5-C6-C7-C8 -83°; O2 on C3 equatorial; C7 on C6 equatorial, 0.00
- 2: C1-O2-C3-C4 -165°; C5-C6-C7-C8 44°; O2 on C3 equatorial; C7 on C6 equatorial, 1.65
- 3: C1-O2-C3-C4 -165°; C5-C6-C7-C8 153°; O2 on C3 equatorial; C7 on C6 equatorial, 1.69
- 4: C1-O2-C3-C4 63°; C5-C6-C7-C8 46°; O2 on C3 equatorial; C7 on C6 equatorial, 3.76
- 5: C1-O2-C3-C4 -159°; C5-C6-C7-C8 -151°, 5.81